**Electron affinities of radicals (computed, gas phase, 298.15 K, ±1.9 kJ/mol)**

| radical | anion | electron affinity (kJ/mol) |
| --- | --- | --- |
| [NH]NC1CCNCN1 | [NH-]NC1CCNCN1 | 25 |
| N[N]C1CCNCN1 | N[N-]C1CCNCN1 | 35 |
| NNC1CC[N]CN1 | NNC1CC[N-]CN1 | 124 |
| NNC1CCNC[N]1 | NNC1CCNC[N-]1 | 130 |